Acidities (calculated, gas phase, 298.15 K, from a machine-learned potential, ±2 kJ/mol):

NC(=O)c1cc2ccc(-c3ccccc3)cc2o1:

| ion formed | atom | deprotonation enthalpy (kJ/mol) |
| --- | --- | --- |
| [NH-]C(=O)c1cc2ccc(-c3ccccc3)cc2o1 | N | 1471.6 |

CC(O)C(=O)OCN(C)C:

| ion formed | atom | deprotonation enthalpy (kJ/mol) |
| --- | --- | --- |
| CC([O-])C(=O)OCN(C)C | O | 1533.2 |
| C[C-](O)C(=O)OCN(C)C | C | 1542.0 |

NC1CCCCC1Cl:

| ion formed | atom | deprotonation enthalpy (kJ/mol) |
| --- | --- | --- |
| [NH-]C1CCCCC1Cl | N | 1610.6 |

CN(C)COc1cccc(S(C)(=O)=O)c1:

| ion formed | atom | deprotonation enthalpy (kJ/mol) |
| --- | --- | --- |
| [CH2-]S(=O)(=O)c1cccc(OCN(C)C)c1 | C | 1519.5 |